Relaxed molecules: computed positions (Å); atoms in the order of the SMILES, hydrogens last

# C=CCCC(=O)/C=C\NC(C)=O

Bonds of each atom but hydrogen, with their lengths:
C1: C2 1.332, H13 1.081, H14 1.080
C2: C1 1.332, C3 1.495, H15 1.087
C3: C2 1.495, C4 1.521, H16 1.090, H17 1.092
C4: C3 1.521, C5 1.511, H18 1.093, H19 1.094
C5: C4 1.511, O6 1.228, C7 1.459
O6: C5 1.228
C7: C5 1.459, C8 1.352, H20 1.080
C8: C7 1.352, N9 1.367, H21 1.081
N9: C8 1.367, C10 1.384, H22 1.013
C10: N9 1.384, C11 1.504, O12 1.210
C11: C10 1.504, H23 1.090, H24 1.089, H25 1.084
O12: C10 1.210

C7=C8 Z: C5 and N9 on the same side

25
C=CCCC(=O)/C=C\NC(C)=O
C 2.877 4.043 0.931
C 2.219 3.440 -0.058
C 1.812 2.001 -0.049
C 0.299 1.849 -0.088
C -0.164 0.411 -0.130
O 0.643 -0.512 -0.206
C -1.606 0.192 -0.077
C -2.164 -1.039 -0.096
N -1.447 -2.200 -0.173
C -2.056 -3.443 -0.183
C -1.089 -4.594 -0.236
O -3.258 -3.572 -0.135
H 3.173 3.498 1.817
H 3.141 5.089 0.877
H 1.939 4.018 -0.935
H 2.206 1.507 0.839
H 2.238 1.482 -0.910
H -0.162 2.330 0.778
H -0.121 2.354 -0.963
H -2.258 1.050 -0.012
H -3.234 -1.186 -0.052
H -0.441 -2.094 -0.220
H -0.565 -4.671 0.717
H -0.344 -4.441 -1.016
H -1.639 -5.510 -0.420

# O=C(O)[C@@H]1C=C[C@@H](c2ccc(Cl)cc2)C=C1

Bonds of each atom but hydrogen, with their lengths:
O1: C2 1.201
C2: O1 1.201, O3 1.350, C4 1.518
O3: C2 1.350, H17 0.966
C4: C2 1.518, C5 1.498, C16 1.504, H18 1.096
C5: C4 1.498, C6 1.332, H19 1.082
C6: C5 1.332, C7 1.502, H20 1.082
C7: C6 1.502, C8 1.517, C15 1.502, H21 1.096
C8: C7 1.517, C9 1.390, C14 1.396
C9: C8 1.390, C10 1.392, H22 1.083
C10: C9 1.392, C11 1.386, H23 1.080
C11: C10 1.386, Cl12 1.732, C13 1.389
Cl12: C11 1.732
C13: C11 1.389, C14 1.388, H24 1.080
C14: C8 1.396, C13 1.388, H25 1.082
C15: C7 1.502, C16 1.331, H26 1.084
C16: C4 1.504, C15 1.331, H27 1.082

C7 [C@@H]: H21, C8, C15 clockwise seen from C6

27
O=C(O)[C@@H]1C=C[C@@H](c2ccc(Cl)cc2)C=C1
O -0.531 -4.544 0.323
C -0.058 -3.916 -0.585
O 0.067 -4.415 -1.833
C 0.483 -2.500 -0.506
C 0.467 -2.004 0.907
C -0.137 -0.878 1.282
C -0.885 0.031 0.349
C -0.330 1.442 0.402
C -1.118 2.510 0.816
C -0.611 3.806 0.854
C 0.703 4.024 0.469
Cl 1.346 5.632 0.504
C 1.513 2.975 0.054
C 0.990 1.690 0.023
C -0.880 -0.486 -1.061
C -0.268 -1.602 -1.450
H -0.304 -5.306 -1.807
H 1.518 -2.577 -0.859
H 0.972 -2.615 1.643
H -0.098 -0.574 2.320
H -1.925 0.089 0.691
H -2.144 2.334 1.113
H -1.224 4.635 1.175
H 2.534 3.167 -0.241
H 1.614 0.866 -0.298
H -1.397 0.119 -1.797
H -0.297 -1.905 -2.488

# C[C@H]1COC(=O)[C@@H]1CCl

Bonds of each atom but hydrogen, with their lengths:
C1: C2 1.515, H10 1.090, H11 1.091, H12 1.090
C2: C1 1.515, C3 1.525, C7 1.523, H13 1.090
C3: C2 1.525, O4 1.438, H14 1.086, H15 1.094
O4: C3 1.438, C5 1.352
C5: O4 1.352, O6 1.195, C7 1.522
O6: C5 1.195
C7: C2 1.523, C5 1.522, C8 1.511, H16 1.097
C8: C7 1.511, Cl9 1.786, H17 1.086, H18 1.086
Cl9: C8 1.786

18
C[C@H]1COC(=O)[C@@H]1CCl
C 0.552 -0.999 1.580
C -0.052 -0.691 0.225
C -1.569 -0.842 0.175
O -2.014 -0.006 -0.907
C -1.090 0.946 -1.165
O -1.241 1.797 -1.990
C 0.103 0.751 -0.241
C 1.407 1.161 -0.885
Cl 1.846 0.097 -2.250
H 0.362 -2.033 1.869
H 0.132 -0.350 2.350
H 1.632 -0.856 1.567
H 0.382 -1.340 -0.536
H -1.903 -1.854 -0.033
H -2.035 -0.488 1.099
H -0.061 1.425 0.609
H 2.229 1.117 -0.177
H 1.320 2.165 -1.291

# C/C=C/C=N/C(C)(C)C

Bonds of each atom but hydrogen, with their lengths:
C1: C2 1.493, H10 1.089, H11 1.090, H12 1.091
C2: C1 1.493, C3 1.338, H13 1.085
C3: C2 1.338, C4 1.454, H14 1.084
C4: C3 1.454, N5 1.274, H15 1.096
N5: C4 1.274, C6 1.478
C6: N5 1.478, C7 1.522, C8 1.527, C9 1.527
C7: C6 1.522, H16 1.091, H17 1.090, H18 1.089
C8: C6 1.527, H19 1.090, H20 1.089, H21 1.090
C9: C6 1.527, H22 1.090, H23 1.089, H24 1.090

C2=C3 E: C1 and C4 on opposite sides
C4=N5 E: C3 and C6 on opposite sides

24
C/C=C/C=N/C(C)(C)C
C -0.368 3.946 2.015
C -0.491 2.498 1.674
C 0.063 1.918 0.603
C -0.090 0.500 0.320
N 0.447 -0.028 -0.708
C 0.252 -1.476 -0.932
C 0.999 -1.817 -2.214
C 0.838 -2.275 0.230
C -1.232 -1.790 -1.105
H 0.240 4.471 1.280
H 0.088 4.076 2.997
H -1.350 4.419 2.055
H -1.073 1.881 2.351
H 0.655 2.489 -0.103
H -0.688 -0.071 1.040
H 0.903 -2.878 -2.447
H 2.056 -1.574 -2.108
H 0.602 -1.237 -3.046
H 1.884 -2.008 0.381
H 0.780 -3.342 0.018
H 0.297 -2.083 1.157
H -1.654 -1.186 -1.908
H -1.791 -1.589 -0.192
H -1.365 -2.842 -1.358